Calculated isomers of C12H20BBrClF2N3O3 (isolated molecules, 298.15 K, machine-learned potential, ±1.4 kJ/mol)

{"isomer": "CN(C[C@]1(B(O)OC(F)F)[C@H](Cl)[C@H]1Br)C(=O)N[C@@H]1CCCNC1", "delta_h_relative_to_the_lowest_isomer_listed_kj_per_mol": 0}
{"isomer": "CN(C[C@]1(B(O)OC(F)F)[C@@H](Br)[C@H]1Cl)C(=O)N[C@H]1CCCNC1", "delta_h_relative_to_the_lowest_isomer_listed_kj_per_mol": 18}
{"isomer": "CN(C[C@]1(B(O)OC(F)F)[C@@H](Br)[C@H]1Cl)C(=O)N[C@@H]1CCCNC1", "delta_h_relative_to_the_lowest_isomer_listed_kj_per_mol": 22}